## Bond dissociation enthalpies, computed (gas phase, 298.15 K, some bonds left out, machine-learned potential, ±0.5 kcal/mol)

### C=CC(O)C(=O)OCO

bond: radicals formed; bond dissociation enthalpy (kcal/mol)
- C-H: [CH]=CC(O)C(=O)OCO + hydrogen atom ([H]); 112.1
- O-H: C=CC([O])C(=O)OCO + hydrogen atom ([H]); 111.1
- C-H: C=[C]C(O)C(=O)OCO + hydrogen atom ([H]); 110.6
- O-H: C=CC(O)C(=O)OC[O] + hydrogen atom ([H]); 107.9
- C-O: [CH2]OC(=O)C(O)C=C + hydroxyl radical ([OH]); 100.9
- C-H: C=CC(O)C(=O)O[CH]O + hydrogen atom ([H]); 98.6
- C-O: C=CC(O)C([O])=O + [CH2]O; 95.8
- C-C: vinyl radical ([CH]=C) + O=C([CH]O)OCO; 85.3
- C-O: C=C[CH]C(=O)OCO + hydroxyl radical ([OH]); 76.6
- C-C: C=C[CH]O + O=[C]OCO; 75.1
- C-H: C=C[C](O)C(=O)OCO + hydrogen atom ([H]); 72.3

### c1coc(C2CC2)n1

- C-C: [c]1ncco1 + [CH]1CC1; 122.9
- C-H: [c]1cnc(C2CC2)o1 + hydrogen atom ([H]); 121.4
- C-H: [c]1coc(C2CC2)n1 + hydrogen atom ([H]); 118.8
- C-H: [CH]1CC1c1ncco1 + hydrogen atom ([H]); 109.3
- C-H: c1coc([C]2CC2)n1 + hydrogen atom ([H]); 100.6

### CSCC(C)CCN

- C-H: [CH2]C(CCN)CSC + hydrogen atom ([H]); 101.6
- C-H: CSCC(C)[CH]CN + hydrogen atom ([H]); 99.1
- N-H: CSCC(C)CC[NH] + hydrogen atom ([H]); 98.8
- C-H: CSC[C](C)CCN + hydrogen atom ([H]); 95.4
- C-H: [CH2]SCC(C)CCN + hydrogen atom ([H]); 93.3
- C-H: CS[CH]C(C)CCN + hydrogen atom ([H]); 92.7
- C-H: CSCC(C)C[CH]N + hydrogen atom ([H]); 91.8
- C-C: CSC[CH]CCN + methyl radical ([CH3]); 86.6
- C-C: C[CH]CSC + [CH2]CN; 86.2
- C-N: [CH2]CC(C)CSC + amino radical ([NH2]); 84.8
- C-C: [CH2]C(C)CSC + [CH2]N; 81.7
- C-C: [CH2]SC + C[CH]CCN; 79.8
- C-S: C[S] + [CH2]C(C)CCN; 73.2
- C-S: methyl radical ([CH3]) + CC(C[S])CCN; 72.3

### vinyl alcohol (C=CO)

- C-H: [CH]=CO + hydrogen atom ([H]); 113.1
- C-O: vinyl radical ([CH]=C) + hydroxyl radical ([OH]); 109.7
- C-H: C=[C]O + hydrogen atom ([H]); 109.4
- O-H: C=C[O] + hydrogen atom ([H]); 85.5

### FC1CCCC(Br)C1

- C-F: fluorine atom ([F]) + BrC1C[CH]CCC1; 114.8
- C-H: FC1[CH]CCC(Br)C1 + hydrogen atom ([H]); 100.4
- C-H: FC1C[CH]CC(Br)C1 + hydrogen atom ([H]); 99.5
- C-H: F[C]1CCCC(Br)C1 + hydrogen atom ([H]); 98.9
- C-H: FC1[CH]C(Br)CCC1 + hydrogen atom ([H]); 98.1
- C-H: FC1CCC[C](Br)C1 + hydrogen atom ([H]); 97.9
- C-H: FC1CC[CH]C(Br)C1 + hydrogen atom ([H]); 96.7
- C-Br: FC1C[CH]CCC1 + bromine atom ([Br]); 71.5

### COC(=O)c1cscn1

- C-H: COC(=O)c1[c]scn1 + hydrogen atom ([H]); 120.2
- C-H: COC(=O)c1cs[c]n1 + hydrogen atom ([H]); 111.8
- C-C: CO[C]=O + [c]1cscn1; 107.5
- C-O: methoxy radical (C[O]) + O=[C]c1cscn1; 100.4
- C-H: [CH2]OC(=O)c1cscn1 + hydrogen atom ([H]); 99.2
- C-O: methyl radical ([CH3]) + [O]C(=O)c1cscn1; 88.2

### CSC=CS

- C-H: CSC=[C]S + hydrogen atom ([H]); 105.5
- C-H: CS[C]=CS + hydrogen atom ([H]); 102.8
- C-H: [CH2]SC=CS + hydrogen atom ([H]); 94.2
- C-S: [CH]=CSC + sulfanyl radical ([SH]); 88.2
- C-S: C[S] + [CH]=CS; 86.4
- S-H: CSC=C[S] + hydrogen atom ([H]); 76.4
- C-S: methyl radical ([CH3]) + [S]C=CS; 61.2

### C=C(C)C1C=CCC1

- C-H: C=C(C)C1[C]=CCC1 + hydrogen atom ([H]); 114.0
- C-H: C=C(C)C1C=[C]CC1 + hydrogen atom ([H]); 113.5
- C-H: [CH]=C(C)C1C=CCC1 + hydrogen atom ([H]); 111.9
- C-C: C=[C]C1C=CCC1 + methyl radical ([CH3]); 99.0
- C-H: C=C(C)C1[CH]CC=C1 + hydrogen atom ([H]); 96.7
- C-H: [CH2]C(=C)C1C=CCC1 + hydrogen atom ([H]); 88.3
- C-H: C=C(C)C1C=C[CH]C1 + hydrogen atom ([H]); 84.3
- C-C: C=[C]C + [CH]1C=CCC1; 82.5
- C-H: C=C(C)[C]1C=CCC1 + hydrogen atom ([H]); 73.8